Calculated proton affinities (gas phase, 298.15 K, ±2 kJ/mol):

FC(F)c1nccnn1

| ion formed | atom | proton affinity (kJ/mol) |
| --- | --- | --- |
| FC(F)c1nccn[nH+]1 | N | 851 |
| FC(F)c1ncc[nH+]n1 | N | 831 |
| FC(F)c1nncc[nH+]1 | N | 812 |

CCC(C)CN(C)C

| ion formed | atom | proton affinity (kJ/mol) |
| --- | --- | --- |
| CCC(C)C[NH+](C)C | N | 970 |